# Effects of one substituent, calculated (isolated molecules, 298.15 K, ±2 kJ/mol)

## Bond dissociation enthalpy

{"substituent": "cyclopropyl", "molecule": "CC(C)(C)CCCCC1CC1", "product": "CC(C)(C)[CH]CCCC1CC1 + [H]", "bond_dissociation_enthalpy_kj_per_mol": 415}
{"substituent": "methyl", "molecule": "CCCCCC(C)(C)C", "product": "CCCC[CH]C(C)(C)C + [H]", "bond_dissociation_enthalpy_kj_per_mol": 416}
{"substituent": "ethynyl", "molecule": "C#CCCCCC(C)(C)C", "product": "C#CCCC[CH]C(C)(C)C + [H]", "bond_dissociation_enthalpy_kj_per_mol": 416}
{"substituent": "mercapto", "molecule": "CC(C)(C)CCCCS", "product": "CC(C)(C)[CH]CCCS + [H]", "bond_dissociation_enthalpy_kj_per_mol": 415}
{"substituent": "benzyl", "molecule": "CC(C)(C)CCCCCc1ccccc1", "product": "CC(C)(C)[CH]CCCCc1ccccc1 + [H]", "bond_dissociation_enthalpy_kj_per_mol": 415}
{"substituent": "chloro", "molecule": "CC(C)(C)CCCCCl", "product": "CC(C)(C)[CH]CCCCl + [H]", "bond_dissociation_enthalpy_kj_per_mol": 415}
{"substituent": "methylsulfonyl", "molecule": "CC(C)(C)CCCCS(C)(=O)=O", "product": "CC(C)(C)[CH]CCCS(C)(=O)=O + [H]", "bond_dissociation_enthalpy_kj_per_mol": 416}
{"substituent": "acetyl", "molecule": "CC(=O)CCCCC(C)(C)C", "product": "CC(=O)CCC[CH]C(C)(C)C + [H]", "bond_dissociation_enthalpy_kj_per_mol": 415}
{"substituent": "ethyl", "molecule": "CCCCCCC(C)(C)C", "product": "CCCCC[CH]C(C)(C)C + [H]", "bond_dissociation_enthalpy_kj_per_mol": 416}
{"substituent": "nitro", "molecule": "CC(C)(C)CCCC[N+](=O)[O-]", "product": "CC(C)(C)[CH]CCC[N+](=O)[O-] + [H]", "bond_dissociation_enthalpy_kj_per_mol": 414}
{"substituent": "peroxycarboxy", "molecule": "CC(C)(C)CCCCC(=O)OO", "product": "CC(C)(C)[CH]CCCC(=O)OO + [H]", "bond_dissociation_enthalpy_kj_per_mol": 415}
{"substituent": "formyl", "molecule": "CC(C)(C)CCCCC=O", "product": "CC(C)(C)[CH]CCCC=O + [H]", "bond_dissociation_enthalpy_kj_per_mol": 414}
{"substituent": "carbamoyl", "molecule": "CC(C)(C)CCCCC(N)=O", "product": "CC(C)(C)[CH]CCCC(N)=O + [H]", "bond_dissociation_enthalpy_kj_per_mol": 414}
{"substituent": "methoxycarbonyl", "molecule": "COC(=O)CCCCC(C)(C)C", "product": "COC(=O)CCC[CH]C(C)(C)C + [H]", "bond_dissociation_enthalpy_kj_per_mol": 416}
{"substituent": "acetamido", "molecule": "CC(=O)NCCCCC(C)(C)C", "product": "CC(=O)NCCC[CH]C(C)(C)C + [H]", "bond_dissociation_enthalpy_kj_per_mol": 416}
{"substituent": "tert-butyl", "molecule": "CC(C)(C)CCCCC(C)(C)C", "product": "CC(C)(C)[CH]CCCC(C)(C)C + [H]", "bond_dissociation_enthalpy_kj_per_mol": 415}
{"substituent": "hydroxymethyl", "molecule": "CC(C)(C)CCCCCO", "product": "CC(C)(C)[CH]CCCCO + [H]", "bond_dissociation_enthalpy_kj_per_mol": 416}
{"substituent": "vinyl", "molecule": "C=CCCCCC(C)(C)C", "product": "C=CCCC[CH]C(C)(C)C + [H]", "bond_dissociation_enthalpy_kj_per_mol": 413}
{"substituent": "methoxy", "molecule": "COCCCCC(C)(C)C", "product": "COCCC[CH]C(C)(C)C + [H]", "bond_dissociation_enthalpy_kj_per_mol": 415}
{"substituent": "hydroxy", "molecule": "CC(C)(C)CCCCO", "product": "CC(C)(C)[CH]CCCO + [H]", "bond_dissociation_enthalpy_kj_per_mol": 415}
{"substituent": "acetoxy", "molecule": "CC(=O)OCCCCC(C)(C)C", "product": "CC(=O)OCCC[CH]C(C)(C)C + [H]", "bond_dissociation_enthalpy_kj_per_mol": 416}
{"substituent": "H", "molecule": "CCCCC(C)(C)C", "product": "CCC[CH]C(C)(C)C + [H]", "bond_dissociation_enthalpy_kj_per_mol": 416}
{"substituent": "cyano", "molecule": "CC(C)(C)CCCCC#N", "product": "CC(C)(C)[CH]CCCC#N + [H]", "bond_dissociation_enthalpy_kj_per_mol": 414}
{"substituent": "fluoro", "molecule": "CC(C)(C)CCCCF", "product": "CC(C)(C)[CH]CCCF + [H]", "bond_dissociation_enthalpy_kj_per_mol": 416}
{"substituent": "methylthio", "molecule": "CSCCCCC(C)(C)C", "product": "CSCCC[CH]C(C)(C)C + [H]", "bond_dissociation_enthalpy_kj_per_mol": 415}
{"substituent": "trifluoromethyl", "molecule": "CC(C)(C)CCCCC(F)(F)F", "product": "CC(C)(C)[CH]CCCC(F)(F)F + [H]", "bond_dissociation_enthalpy_kj_per_mol": 416}
{"substituent": "amino", "molecule": "CC(C)(C)CCCCN", "product": "CC(C)(C)[CH]CCCN + [H]", "bond_dissociation_enthalpy_kj_per_mol": 415}
{"substituent": "bromo", "molecule": "CC(C)(C)CCCCBr", "product": "CC(C)(C)[CH]CCCBr + [H]", "bond_dissociation_enthalpy_kj_per_mol": 416}
{"substituent": "aminomethyl", "molecule": "CC(C)(C)CCCCCN", "product": "CC(C)(C)[CH]CCCCN + [H]", "bond_dissociation_enthalpy_kj_per_mol": 415}
{"substituent": "phenyl", "molecule": "CC(C)(C)CCCCc1ccccc1", "product": "CC(C)(C)[CH]CCCc1ccccc1 + [H]", "bond_dissociation_enthalpy_kj_per_mol": 416}
{"substituent": "carboxy", "molecule": "CC(C)(C)CCCCC(=O)O", "product": "CC(C)(C)[CH]CCCC(=O)O + [H]", "bond_dissociation_enthalpy_kj_per_mol": 413}
{"substituent": "isopropyl", "molecule": "CC(C)CCCCC(C)(C)C", "product": "CC(C)CCC[CH]C(C)(C)C + [H]", "bond_dissociation_enthalpy_kj_per_mol": 416}
{"substituent": "dimethylamino", "molecule": "CN(C)CCCCC(C)(C)C", "product": "CN(C)CCC[CH]C(C)(C)C + [H]", "bond_dissociation_enthalpy_kj_per_mol": 411}

{"substituent": "cyano", "molecule": "CC(=O)Oc1nc(C#N)co1", "product": "CC(=O)Oc1nc(C#N)[c]o1 + [H]", "bond_dissociation_enthalpy_kj_per_mol": 514}
{"substituent": "benzyl", "molecule": "CC(=O)Oc1nc(Cc2ccccc2)co1", "product": "CC(=O)Oc1nc(Cc2ccccc2)[c]o1 + [H]", "bond_dissociation_enthalpy_kj_per_mol": 510}
{"substituent": "hydroxy", "molecule": "CC(=O)Oc1nc(O)co1", "product": "CC(=O)Oc1nc(O)[c]o1 + [H]", "bond_dissociation_enthalpy_kj_per_mol": 513}
{"substituent": "ethynyl", "molecule": "C#Cc1coc(OC(C)=O)n1", "product": "C#Cc1[c]oc(OC(C)=O)n1 + [H]", "bond_dissociation_enthalpy_kj_per_mol": 512}
{"substituent": "isopropyl", "molecule": "CC(=O)Oc1nc(C(C)C)co1", "product": "CC(=O)Oc1nc(C(C)C)[c]o1 + [H]", "bond_dissociation_enthalpy_kj_per_mol": 508}
{"substituent": "H", "molecule": "CC(=O)Oc1ncco1", "product": "CC(=O)Oc1nc[c]o1 + [H]", "bond_dissociation_enthalpy_kj_per_mol": 509}
{"substituent": "mercapto", "molecule": "CC(=O)Oc1nc(S)co1", "product": "CC(=O)Oc1nc(S)[c]o1 + [H]", "bond_dissociation_enthalpy_kj_per_mol": 513}
{"substituent": "methylsulfonyl", "molecule": "CC(=O)Oc1nc(S(C)(=O)=O)co1", "product": "CC(=O)Oc1nc(S(C)(=O)=O)[c]o1 + [H]", "bond_dissociation_enthalpy_kj_per_mol": 518}
{"substituent": "formyl", "molecule": "CC(=O)Oc1nc(C=O)co1", "product": "CC(=O)Oc1nc(C=O)[c]o1 + [H]", "bond_dissociation_enthalpy_kj_per_mol": 513}
{"substituent": "trifluoromethyl", "molecule": "CC(=O)Oc1nc(C(F)(F)F)co1", "product": "CC(=O)Oc1nc(C(F)(F)F)[c]o1 + [H]", "bond_dissociation_enthalpy_kj_per_mol": 515}
{"substituent": "fluoro", "molecule": "CC(=O)Oc1nc(F)co1", "product": "CC(=O)Oc1nc(F)[c]o1 + [H]", "bond_dissociation_enthalpy_kj_per_mol": 518}
{"substituent": "acetoxy", "molecule": "CC(=O)Oc1coc(OC(C)=O)n1", "product": "CC(=O)Oc1[c]oc(OC(C)=O)n1 + [H]", "bond_dissociation_enthalpy_kj_per_mol": 515}
{"substituent": "bromo", "molecule": "CC(=O)Oc1nc(Br)co1", "product": "CC(=O)Oc1nc(Br)[c]o1 + [H]", "bond_dissociation_enthalpy_kj_per_mol": 516}
{"substituent": "methyl", "molecule": "CC(=O)Oc1nc(C)co1", "product": "CC(=O)Oc1nc(C)[c]o1 + [H]", "bond_dissociation_enthalpy_kj_per_mol": 509}
{"substituent": "acetyl", "molecule": "CC(=O)Oc1nc(C(C)=O)co1", "product": "CC(=O)Oc1nc(C(C)=O)[c]o1 + [H]", "bond_dissociation_enthalpy_kj_per_mol": 513}
{"substituent": "acetamido", "molecule": "CC(=O)Nc1coc(OC(C)=O)n1", "product": "CC(=O)Nc1[c]oc(OC(C)=O)n1 + [H]", "bond_dissociation_enthalpy_kj_per_mol": 518}
{"substituent": "tert-butyl", "molecule": "CC(=O)Oc1nc(C(C)(C)C)co1", "product": "CC(=O)Oc1nc(C(C)(C)C)[c]o1 + [H]", "bond_dissociation_enthalpy_kj_per_mol": 508}
{"substituent": "methylthio", "molecule": "CSc1coc(OC(C)=O)n1", "product": "CSc1[c]oc(OC(C)=O)n1 + [H]", "bond_dissociation_enthalpy_kj_per_mol": 513}
{"substituent": "aminomethyl", "molecule": "CC(=O)Oc1nc(CN)co1", "product": "CC(=O)Oc1nc(CN)[c]o1 + [H]", "bond_dissociation_enthalpy_kj_per_mol": 509}
{"substituent": "phenyl", "molecule": "CC(=O)Oc1nc(-c2ccccc2)co1", "product": "CC(=O)Oc1nc(-c2ccccc2)[c]o1 + [H]", "bond_dissociation_enthalpy_kj_per_mol": 507}
{"substituent": "methoxycarbonyl", "molecule": "COC(=O)c1coc(OC(C)=O)n1", "product": "COC(=O)c1[c]oc(OC(C)=O)n1 + [H]", "bond_dissociation_enthalpy_kj_per_mol": 514}
{"substituent": "methoxy", "molecule": "COc1coc(OC(C)=O)n1", "product": "COc1[c]oc(OC(C)=O)n1 + [H]", "bond_dissociation_enthalpy_kj_per_mol": 511}
{"substituent": "vinyl", "molecule": "C=Cc1coc(OC(C)=O)n1", "product": "C=Cc1[c]oc(OC(C)=O)n1 + [H]", "bond_dissociation_enthalpy_kj_per_mol": 509}
{"substituent": "ethyl", "molecule": "CCc1coc(OC(C)=O)n1", "product": "CCc1[c]oc(OC(C)=O)n1 + [H]", "bond_dissociation_enthalpy_kj_per_mol": 509}
{"substituent": "hydroxymethyl", "molecule": "CC(=O)Oc1nc(CO)co1", "product": "CC(=O)Oc1nc(CO)[c]o1 + [H]", "bond_dissociation_enthalpy_kj_per_mol": 511}
{"substituent": "carboxy", "molecule": "CC(=O)Oc1nc(C(=O)O)co1", "product": "CC(=O)Oc1nc(C(=O)O)[c]o1 + [H]", "bond_dissociation_enthalpy_kj_per_mol": 516}
{"substituent": "nitro", "molecule": "CC(=O)Oc1nc([N+](=O)[O-])co1", "product": "CC(=O)Oc1nc([N+](=O)[O-])[c]o1 + [H]", "bond_dissociation_enthalpy_kj_per_mol": 519}
{"substituent": "chloro", "molecule": "CC(=O)Oc1nc(Cl)co1", "product": "CC(=O)Oc1nc(Cl)[c]o1 + [H]", "bond_dissociation_enthalpy_kj_per_mol": 516}
{"substituent": "amino", "molecule": "CC(=O)Oc1nc(N)co1", "product": "CC(=O)Oc1nc(N)[c]o1 + [H]", "bond_dissociation_enthalpy_kj_per_mol": 486}
{"substituent": "cyclopropyl", "molecule": "CC(=O)Oc1nc(C2CC2)co1", "product": "CC(=O)Oc1nc(C2CC2)[c]o1 + [H]", "bond_dissociation_enthalpy_kj_per_mol": 510}
{"substituent": "dimethylamino", "molecule": "CC(=O)Oc1nc(N(C)C)co1", "product": "CC(=O)Oc1nc(N(C)C)[c]o1 + [H]", "bond_dissociation_enthalpy_kj_per_mol": 472}
{"substituent": "carbamoyl", "molecule": "CC(=O)Oc1nc(C(N)=O)co1", "product": "CC(=O)Oc1nc(C(N)=O)[c]o1 + [H]", "bond_dissociation_enthalpy_kj_per_mol": 516}

## Oxime formation with NO

{"substituent": "aminomethyl", "molecule": "NCC(=O)C1CC1", "product": "NCC(=NO)C1CC1 + O", "reaction_enthalpy_kj_per_mol": -27}
{"substituent": "hydroxymethyl", "molecule": "O=C(CO)C1CC1", "product": "OCC(=NO)C1CC1 + O", "reaction_enthalpy_kj_per_mol": -22}
{"substituent": "oxiranyl", "molecule": "O=C(C1CC1)C1CO1", "product": "ON=C(C1CC1)C1CO1 + O", "reaction_enthalpy_kj_per_mol": -30}
{"substituent": "ethyl", "molecule": "CCC(=O)C1CC1", "product": "CCC(=NO)C1CC1 + O", "reaction_enthalpy_kj_per_mol": -29}
{"substituent": "2-hydroxyethyl", "molecule": "O=C(CCO)C1CC1", "product": "OCCC(=NO)C1CC1 + O", "reaction_enthalpy_kj_per_mol": -29}
{"substituent": "carboxy", "molecule": "O=C(O)C(=O)C1CC1", "product": "O=C(O)C(=NO)C1CC1 + O", "reaction_enthalpy_kj_per_mol": -44}
{"substituent": "4-fluorophenyl", "molecule": "O=C(c1ccc(F)cc1)C1CC1", "product": "ON=C(c1ccc(F)cc1)C1CC1 + O", "reaction_enthalpy_kj_per_mol": -27}
{"substituent": "cyanomethyl", "molecule": "N#CCC(=O)C1CC1", "product": "N#CCC(=NO)C1CC1 + O", "reaction_enthalpy_kj_per_mol": -37}
{"substituent": "propynyl", "molecule": "CC#CC(=O)C1CC1", "product": "CC#CC(=NO)C1CC1 + O", "reaction_enthalpy_kj_per_mol": -40}
{"substituent": "isopropenyl", "molecule": "C=C(C)C(=O)C1CC1", "product": "C=C(C)C(=NO)C1CC1 + O", "reaction_enthalpy_kj_per_mol": -30}
{"substituent": "carboxymethyl", "molecule": "O=C(O)CC(=O)C1CC1", "product": "O=C(O)CC(=NO)C1CC1 + O", "reaction_enthalpy_kj_per_mol": -35}
{"substituent": "cyano", "molecule": "N#CC(=O)C1CC1", "product": "N#CC(=NO)C1CC1 + O", "reaction_enthalpy_kj_per_mol": -55}
{"substituent": "carbamoyl", "molecule": "NC(=O)C(=O)C1CC1", "product": "NC(=O)C(=NO)C1CC1 + O", "reaction_enthalpy_kj_per_mol": -34}
{"substituent": "4-methoxyphenyl", "molecule": "COc1ccc(C(=O)C2CC2)cc1", "product": "COc1ccc(C(=NO)C2CC2)cc1 + O", "reaction_enthalpy_kj_per_mol": -24}
{"substituent": "chloromethyl", "molecule": "O=C(CCl)C1CC1", "product": "ON=C(CCl)C1CC1 + O", "reaction_enthalpy_kj_per_mol": -34}
{"substituent": "4-aminophenyl", "molecule": "Nc1ccc(C(=O)C2CC2)cc1", "product": "Nc1ccc(C(=NO)C2CC2)cc1 + O", "reaction_enthalpy_kj_per_mol": -23}
{"substituent": "trimethylsilyl", "molecule": "C[Si](C)(C)C(=O)C1CC1", "product": "C[Si](C)(C)C(=NO)C1CC1 + O", "reaction_enthalpy_kj_per_mol": -58}
{"substituent": "2-thienyl", "molecule": "O=C(c1cccs1)C1CC1", "product": "ON=C(c1cccs1)C1CC1 + O", "reaction_enthalpy_kj_per_mol": -26}
{"substituent": "isopropyl", "molecule": "CC(C)C(=O)C1CC1", "product": "CC(C)C(=NO)C1CC1 + O", "reaction_enthalpy_kj_per_mol": -28}
{"substituent": "methoxycarbonyl", "molecule": "COC(=O)C(=O)C1CC1", "product": "COC(=O)C(=NO)C1CC1 + O", "reaction_enthalpy_kj_per_mol": -34}
{"substituent": "methyl", "molecule": "CC(=O)C1CC1 (acetylcyclopropane)", "product": "CC(=NO)C1CC1 + O", "reaction_enthalpy_kj_per_mol": -35}
{"substituent": "4-(trifluoromethyl)phenyl", "molecule": "O=C(c1ccc(C(F)(F)F)cc1)C1CC1", "product": "ON=C(c1ccc(C(F)(F)F)cc1)C1CC1 + O", "reaction_enthalpy_kj_per_mol": -31}
{"substituent": "allyl", "molecule": "C=CCC(=O)C1CC1", "product": "C=CCC(=NO)C1CC1 + O", "reaction_enthalpy_kj_per_mol": -33}
{"substituent": "4-chlorophenyl", "molecule": "O=C(c1ccc(Cl)cc1)C1CC1", "product": "ON=C(c1ccc(Cl)cc1)C1CC1 + O", "reaction_enthalpy_kj_per_mol": -28}
{"substituent": "tert-butyl", "molecule": "CC(C)(C)C(=O)C1CC1", "product": "CC(C)(C)C(=NO)C1CC1 + O", "reaction_enthalpy_kj_per_mol": -16}
{"substituent": "silyl", "molecule": "O=C([SiH3])C1CC1", "product": "ON=C([SiH3])C1CC1 + O", "reaction_enthalpy_kj_per_mol": -62}
{"substituent": "propargyl", "molecule": "C#CCC(=O)C1CC1", "product": "C#CCC(=NO)C1CC1 + O", "reaction_enthalpy_kj_per_mol": -32}
{"substituent": "cyclobutyl", "molecule": "O=C(C1CCC1)C1CC1", "product": "ON=C(C1CCC1)C1CC1 + O", "reaction_enthalpy_kj_per_mol": -30}
{"substituent": "4-cyanophenyl", "molecule": "N#Cc1ccc(C(=O)C2CC2)cc1", "product": "N#Cc1ccc(C(=NO)C2CC2)cc1 + O", "reaction_enthalpy_kj_per_mol": -32}
{"substituent": "phenyl", "molecule": "O=C(c1ccccc1)C1CC1", "product": "ON=C(c1ccccc1)C1CC1 + O", "reaction_enthalpy_kj_per_mol": -26}
{"substituent": "dimethylphosphino", "molecule": "CP(C)C(=O)C1CC1", "product": "CP(C)C(=NO)C1CC1 + O", "reaction_enthalpy_kj_per_mol": -38}
{"substituent": "ethynyl", "molecule": "C#CC(=O)C1CC1", "product": "C#CC(=NO)C1CC1 + O", "reaction_enthalpy_kj_per_mol": -43}
{"substituent": "fluoromethyl", "molecule": "O=C(CF)C1CC1", "product": "ON=C(CF)C1CC1 + O", "reaction_enthalpy_kj_per_mol": -35}
{"substituent": "cyclopropyl", "molecule": "O=C(C1CC1)C1CC1", "product": "ON=C(C1CC1)C1CC1 + O", "reaction_enthalpy_kj_per_mol": -23}
{"substituent": "methoxymethyl", "molecule": "COCC(=O)C1CC1", "product": "COCC(=NO)C1CC1 + O", "reaction_enthalpy_kj_per_mol": -37}
{"substituent": "dihydroxyboryl", "molecule": "O=C(B(O)O)C1CC1", "product": "ON=C(B(O)O)C1CC1 + O", "reaction_enthalpy_kj_per_mol": -62}
{"substituent": "vinyl", "molecule": "C=CC(=O)C1CC1", "product": "C=CC(=NO)C1CC1 + O", "reaction_enthalpy_kj_per_mol": -39}
{"substituent": "difluoromethyl", "molecule": "O=C(C(F)F)C1CC1", "product": "ON=C(C(F)F)C1CC1 + O", "reaction_enthalpy_kj_per_mol": -36}
{"substituent": "4-nitrophenyl", "molecule": "O=C(c1ccc([N+](=O)[O-])cc1)C1CC1", "product": "O=[N+]([O-])c1ccc(C(=NO)C2CC2)cc1 + O", "reaction_enthalpy_kj_per_mol": -30}
{"substituent": "trifluoromethyl", "molecule": "O=C(C1CC1)C(F)(F)F", "product": "ON=C(C1CC1)C(F)(F)F + O", "reaction_enthalpy_kj_per_mol": -40}